Bonds broken and formed, calculated (isolated molecules, 298.15 K, bond dissociation enthalpies in kcal/mol, machine-learned potential, ±0.5 kcal/mol):

CCC(C)(C)CC + bromine (BrBr) → CCC(C)(C)C(C)Br + hydrogen bromide (Br); broken C-H in CCC(C)(C)CC 98.6, Br-Br in bromine (BrBr) 46.0; formed C-Br in CCC(C)(C)C(C)Br 70.7, H-Br in hydrogen bromide (Br) 87.2; ΔH 144.6 - 157.9 = -13.3 kcal/mol